Distorted molecules: computed forces (eV/Å, ±0.009) and positions (Å); atoms in the order of the SMILES, hydrogens last

## CC(=O)NC[C@H](O)CCl

Energy above the relaxed shape: 1.46 eV

atom Fx Fy Fz x y z
C1 -4.46 -0.25 -0.46 1.76 0.06 -2.21
C2 3.39 1.25 1.32 0.61 -0.45 -1.33
O3 -4.33 -1.28 -2.56 -0.44 -0.74 -1.73
N4 3.91 0.44 0.82 0.83 -0.51 0.01
C5 -0.02 4.84 2.73 -0.07 -1.11 0.95
C6 -2.27 -6.51 -0.73 -1.25 -0.02 1.23
O7 -1.14 1.82 5.95 -2.33 -0.30 0.21
C8 0.01 3.41 -1.17 -0.92 1.35 1.26
Cl9 0.32 -0.04 0.45 0.34 1.75 2.43
H10 4.15 0.29 2.17 2.60 0.01 -1.71
H11 0.08 0.58 -0.01 1.50 1.02 -2.60
H12 0.07 -0.88 -1.17 1.80 -0.62 -3.02
H13 -1.99 -0.81 -0.47 1.78 -0.18 0.34
H14 -0.91 -1.89 -0.87 -0.47 -2.02 0.69
H15 -0.14 -0.22 -1.27 0.43 -1.17 1.96
H16 0.44 0.51 -0.72 -1.74 -0.37 2.18
H17 2.47 -0.80 -4.30 -1.92 -0.45 -0.57
H18 0.55 -0.38 -0.09 -1.81 1.97 1.49
H19 -0.13 -0.07 0.35 -0.54 1.68 0.28

## CCN(C)C(=O)CC(C)C

Energy above the relaxed shape: 9.16 eV

atom Fx Fy Fz x y z
C1 2.43 -0.66 -2.47 -0.68 3.14 1.81
C2 0.37 -5.54 2.69 -0.50 2.91 0.28
N3 4.75 -0.86 -1.09 0.17 1.49 0.19
C4 -10.79 8.81 3.58 1.84 1.59 0.17
C5 2.75 6.40 0.78 -0.48 0.23 -0.02
O6 -4.62 -2.40 -0.24 -1.64 0.43 0.05
C7 -7.31 -0.05 11.86 0.38 -0.95 -0.17
C8 -11.76 5.40 -2.24 -0.35 -2.13 -0.35
C9 9.50 -15.17 2.83 0.23 -3.27 -0.29
C10 0.29 2.63 -4.97 -1.07 -2.12 -1.74
H11 -1.94 -2.07 1.11 -1.14 2.26 2.06
H12 -1.39 2.38 1.34 -1.30 3.94 1.80
H13 -0.18 0.94 -0.49 0.24 3.10 2.42
H14 0.21 1.04 -0.51 -1.47 2.68 -0.15
H15 0.77 1.89 -1.53 0.26 3.48 -0.13
H16 4.75 -12.12 3.00 2.19 0.80 0.37
H17 0.77 0.74 -0.47 1.94 2.18 1.07
H18 2.06 2.84 -5.67 2.17 1.87 -0.68
H19 10.40 2.25 -8.70 1.06 -0.79 -0.70
H20 -0.80 0.12 -1.94 0.88 -1.03 0.91
H21 2.66 0.01 -1.25 -1.37 -2.11 0.36
H22 0.24 2.95 -0.21 -0.28 -4.35 -0.37
H23 -0.89 0.93 -2.44 0.75 -3.51 0.82
H24 -2.72 1.40 1.81 1.25 -3.54 -1.05
H25 1.31 0.36 1.18 -1.78 -2.93 -2.11
H26 1.37 -1.52 1.39 -1.72 -1.17 -2.05
H27 -2.22 -0.73 2.64 -0.18 -1.99 -2.68

## N#Cc1ccc(C[C@H](C=O)C(=O)O)cc1

Energy above the relaxed shape: 0.40 eV

atom Fx Fy Fz x y z
N1 -1.46 -1.37 -0.63 3.63 3.71 2.16
C2 1.75 1.77 0.78 2.78 2.98 1.81
C3 0.71 0.71 -0.03 1.70 2.14 1.39
C4 -0.55 -2.04 0.64 1.54 0.92 1.96
C5 0.21 -0.04 0.09 0.50 0.08 1.56
C6 0.19 -2.59 1.77 -0.36 0.50 0.51
C7 -0.80 1.17 -0.05 -1.45 -0.43 0.04
C8 -0.74 0.14 -0.28 -1.06 -1.17 -1.22
C9 0.13 1.14 1.36 -2.26 -1.84 -1.91
O10 -0.76 0.09 0.28 -3.38 -1.71 -1.52
C11 -0.41 1.46 -0.45 -0.06 -2.25 -0.97
O12 0.38 -1.13 2.25 0.21 -2.70 0.08
O13 1.94 -2.25 -1.31 0.51 -2.60 -2.09
C14 -0.63 2.24 -1.63 -0.16 1.71 -0.02
C15 -0.80 0.71 -1.23 0.86 2.57 0.41
H16 -0.05 0.07 0.09 2.23 0.57 2.72
H17 0.18 0.74 -0.39 0.35 -0.91 2.03
H18 0.10 -0.37 0.21 -1.72 -1.12 0.83
H19 0.42 -0.38 -0.20 -2.36 0.17 -0.13
H20 0.00 -0.03 -0.07 -0.62 -0.49 -1.95
H21 0.56 -0.97 -1.48 -2.06 -2.42 -2.76
H22 -1.03 1.40 -0.47 1.13 -3.36 -1.87
H23 0.63 -0.06 0.42 -0.88 2.05 -0.79
H24 0.01 -0.41 0.32 0.97 3.54 -0.07

## Nc1ccc(C(=O)CCC(=O)[C@H]2CO2)cc1

Energy above the relaxed shape: 2.84 eV

atom Fx Fy Fz x y z
N1 0.07 -0.06 -0.22 2.16 4.83 1.14
C2 0.76 1.55 0.15 1.64 3.58 0.87
C3 0.10 -0.06 -0.16 2.15 2.81 -0.18
C4 0.97 -0.46 -1.36 1.66 1.54 -0.42
C5 3.50 -2.79 -5.64 0.65 1.00 0.37
C6 -0.45 -0.22 0.36 0.15 -0.36 0.07
O7 0.06 0.31 0.14 0.60 -1.00 -0.87
C8 0.02 0.07 -0.01 -0.92 -0.96 0.96
C9 0.02 0.00 -0.03 -1.31 -2.34 0.48
C10 -0.01 0.00 0.01 -2.04 -2.27 -0.84
O11 0.01 -0.02 -0.01 -2.74 -1.33 -1.15
C12 0.00 0.00 0.00 -1.91 -3.42 -1.78
C13 0.00 -0.01 0.01 -0.57 -3.87 -2.18
O14 -0.01 0.01 0.00 -1.35 -4.63 -1.27
C15 -10.91 -5.43 8.77 0.37 1.89 1.23
C16 3.36 6.25 0.14 0.62 3.05 1.67
H17 0.00 0.00 0.01 1.56 5.46 1.66
H18 0.04 0.04 0.04 2.62 5.29 0.37
H19 0.00 -0.01 0.00 2.94 3.22 -0.80
H20 0.15 0.08 -0.13 2.05 0.95 -1.23
H21 0.04 0.02 0.04 -1.79 -0.30 0.96
H22 -0.02 0.04 0.00 -0.54 -1.00 1.99
H23 0.01 -0.01 0.00 -0.46 -3.00 0.40
H24 0.01 0.01 0.00 -2.00 -2.81 1.19
H25 0.00 0.00 0.00 -2.73 -3.54 -2.48
H26 0.01 0.00 0.01 0.29 -3.36 -1.75
H27 0.00 0.00 -0.01 -0.44 -4.31 -3.16
H28 2.54 1.23 -2.04 -0.65 1.39 2.05
H29 -0.25 -0.52 -0.04 0.22 3.63 2.48